# Bond lengths and angles, calculated (gas phase, atoms numbered as in the SMILES, hydrogens last)

## CC(C)[C@@]1(O)SC[C@@H]2CCNC[C@@H]2[C@@]1(Cl)NC(=O)c1cccnc1

bond	length (Å)
C1-C2	1.531
C2-C3	1.529
C2-C4	1.553
C4-O5	1.406
C4-S6	1.839
S6-C7	1.813
C7-C8	1.523
C8-C9	1.533
C9-C10	1.526
C10-N11	1.456
N11-C12	1.459
C12-C13	1.537
C13-C14	1.548
C14-Cl15	1.812
C14-N16	1.441
N16-C17	1.361
C17=O18	1.218
C17-C19	1.500
C19:C20	1.392
C20:C21	1.384
C21:C22	1.392
C22:N23	1.334
N23:C24	1.335
C14-C4	1.563
C24:C19	1.394
C13-C8	1.540
C1-H25	1.090
C1-H26	1.090
C1-H27	1.089
C2-H28	1.090
C3-H29	1.086
C3-H30	1.093
C3-H31	1.089
O5-H32	0.961
C7-H33	1.090
C7-H34	1.089
C8-H35	1.093
C9-H36	1.093
C9-H37	1.094
C10-H38	1.090
C10-H39	1.093
N11-H40	1.014
C12-H41	1.087
C12-H42	1.086
C13-H43	1.092
N16-H44	1.004
C20-H45	1.080
C21-H46	1.080
C22-H47	1.082
C24-H48	1.085

angle	value (degrees)
C1-C2-C3	108.5
C1-C2-C4	111.0
C3-C2-C4	117.1
C2-C4-O5	108.9
C2-C4-S6	109.1
C2-C4-C14	116.1
O5-C4-S6	109.9
O5-C4-C14	104.5
S6-C4-C14	108.2
C4-S6-C7	98.0
S6-C7-C8	112.6
C7-C8-C9	112.0
C7-C8-C13	112.3
C9-C8-C13	109.4

## C[C@@H]1NC[C@@H]2[C@@H](C(F)(F)F)C[C@](N)(C(N)=O)[C@@]12F

bond	length (Å)
C1-C2	1.513
C2-N3	1.487
N3-C4	1.489
C4-C5	1.520
C5-C6	1.524
C6-C7	1.503
C7-F8	1.339
C7-F9	1.339
C7-F10	1.341
C6-C11	1.559
C11-C12	1.557
C12-N13	1.454
C12-C14	1.544
C14-N15	1.358
C14=O16	1.217
C12-C17	1.536
C17-F18	1.421
C17-C2	1.510
C17-C5	1.508
C1-H19	1.089
C1-H20	1.090
C1-H21	1.089
C2-H22	1.092
N3-H23	1.010
C4-H24	1.088
C4-H25	1.092
C5-H26	1.090
C6-H27	1.089
C11-H28	1.089
C11-H29	1.086
N13-H30	1.011
N13-H31	1.015
N15-H32	1.005
N15-H33	1.004

angle	value (degrees)
C1-C2-N3	112.4
C1-C2-C17	116.2
N3-C2-C17	102.7
C2-N3-C4	109.9
N3-C4-C5	102.7
C4-C5-C6	126.3
C4-C5-C17	101.8
C6-C5-C17	102.0
C5-C6-C7	113.5
C5-C6-C11	103.8
C7-C6-C11	112.6
C6-C7-F8	112.6
C6-C7-F9	111.2
C6-C7-F10	111.4

## C[C@@H]1NC[C@@H]2[C@@H](C(F)(F)F)C[C@](N)(C(N)=O)[C@]12F

bond	length (Å)
C1-C2	1.514
C2-N3	1.458
N3-C4	1.467
C4-C5	1.543
C5-C6	1.535
C6-C7	1.503
C7-F8	1.340
C7-F9	1.342
C7-F10	1.340
C6-C11	1.526
C11-C12	1.545
C12-N13	1.460
C12-C14	1.538
C14-N15	1.347
C14=O16	1.224
C12-C17	1.567
C17-F18	1.404
C17-C2	1.542
C17-C5	1.540
C1-H19	1.088
C1-H20	1.088
C1-H21	1.090
C2-H22	1.096
N3-H23	1.014
C4-H24	1.088
C4-H25	1.090
C5-H26	1.090
C6-H27	1.088
C11-H28	1.092
C11-H29	1.090
N13-H30	1.013
N13-H31	1.010
N15-H32	1.006
N15-H33	1.004

angle	value (degrees)
C1-C2-N3	113.2
C1-C2-C17	118.2
N3-C2-C17	106.1
C2-N3-C4	104.5
N3-C4-C5	107.2
C4-C5-C6	116.8
C4-C5-C17	104.6
C6-C5-C17	106.3
C5-C6-C7	112.6
C5-C6-C11	104.4
C7-C6-C11	112.9
C6-C7-F8	111.5
C6-C7-F9	112.7
C6-C7-F10	111.4

## C[S@@](=O)[C@H]1C=C[C@H](c2ccncc2)C=C1

bond	length (Å)
C1-S2	1.794
S2=O3	1.482
S2-C4	1.852
C4-C5	1.488
C5=C6	1.334
C6-C7	1.503
C7-C8	1.517
C8:C9	1.389
C9:C10	1.392
C10:N11	1.333
N11:C12	1.337
C12:C13	1.387
C7-C14	1.503
C14=C15	1.334
C15-C4	1.490
C13:C8	1.393
C1-H16	1.088
C1-H17	1.089
C1-H18	1.087
C4-H19	1.094
C5-H20	1.082
C6-H21	1.083
C7-H22	1.096
C9-H23	1.082
C10-H24	1.083
C12-H25	1.082
C13-H26	1.082
C14-H27	1.083
C15-H28	1.083

angle	value (degrees)
C1-S2-O3	106.7
C1-S2-C4	98.0
O3-S2-C4	106.1
S2-C4-C5	110.8
S2-C4-C15	110.2
C5-C4-C15	114.1
C4-C5-C6	122.8
C5-C6-C7	124.0
C6-C7-C8	110.6
C6-C7-C14	112.2
C8-C7-C14	110.1
C7-C8-C9	122.0
C7-C8-C13	120.6
C9-C8-C13	117.4

## C[C@@H]1NC(=O)[C@@H]1c1ccncc1

bond	length (Å)
C1-C2	1.510
C2-N3	1.466
N3-C4	1.364
C4=O5	1.203
C4-C6	1.541
C6-C7	1.495
C7:C8	1.394
C8:C9	1.388
C9:N10	1.336
N10:C11	1.334
C11:C12	1.391
C6-C2	1.570
C12:C7	1.391
C1-H13	1.090
C1-H14	1.090
C1-H15	1.089
C2-H16	1.090
N3-H17	1.006
C6-H18	1.090
C8-H19	1.082
C9-H20	1.082
C11-H21	1.082
C12-H22	1.081

angle	value (degrees)
C1-C2-N3	114.9
C1-C2-C6	117.5
N3-C2-C6	86.7
C2-N3-C4	96.3
N3-C4-O5	133.0
N3-C4-C6	91.5
O5-C4-C6	135.5
C4-C6-C7	118.0
C4-C6-C2	85.4
C7-C6-C2	117.9
C6-C7-C8	120.2
C6-C7-C12	122.4
C8-C7-C12	117.4
C7-C8-C9	119.3